Geometry (computed, isolated molecules, Å, at the energy minimum)

C[Si](C)(C)COCOCC1CC1, C9H20O2Si:

32
C9H20O2Si
O -1.65 1.79 -0.38
H 3.74 -1.52 -1.88
C -0.05 -0.27 -1.57
C -1.14 2.07 0.92
H -1.24 1.89 -2.32
C -2.17 1.71 1.93
C 2.87 -0.92 -2.14
H -0.25 2.98 -1.30
H -0.65 1.31 3.49
O 0.36 1.08 -1.31
H -0.93 -0.51 -0.96
H -0.88 3.13 0.98
H -3.25 -0.12 2.59
C -0.70 1.99 -1.38
H -0.02 -3.45 -0.95
Si 1.38 -1.41 -1.14
H -3.10 2.26 1.86
H -2.32 1.62 4.15
H -0.36 -0.37 -2.62
C -1.71 1.32 3.31
H 0.63 -3.27 -2.59
H -1.57 -0.42 1.93
H 0.89 -1.53 1.29
C 0.86 -3.16 -1.53
H 1.96 -0.18 0.92
H -0.23 1.49 1.10
H 3.12 0.13 -1.97
H 2.69 -1.05 -3.21
H 2.60 -1.82 0.99
H 1.66 -3.86 -1.29
C 1.74 -1.22 0.69
C -2.27 0.28 2.38

Rotational constants (GHz): 1.181, 0.408, 0.350

C[Si](C)(C)COCOCC1CCC1, C10H22O2Si:

35
C10H22O2Si
H 0.40 1.85 1.14
H -1.06 -1.45 -2.80
H 1.77 -0.47 0.97
H -3.34 3.46 -0.15
C 2.29 -1.81 -0.67
C 3.82 -1.20 0.72
H 4.40 -1.53 -1.46
H -4.26 1.95 -0.28
C -2.55 1.55 2.47
H -2.64 2.57 2.84
H 4.37 -2.10 0.98
C 2.30 -1.42 0.83
H 1.93 -2.14 1.55
H 1.35 -1.52 -2.58
C -1.18 -1.56 -1.71
H -2.99 2.31 -1.45
H 4.26 -0.35 1.24
H 0.01 2.24 -0.54
H -3.52 1.06 2.60
H -1.97 -2.27 -1.47
H 3.49 -0.04 -1.11
H -2.81 -0.81 0.27
H 0.99 -0.27 -1.37
O -1.51 -0.28 -1.25
C -0.34 2.33 0.49
C 3.65 -1.08 -0.82
H -1.11 -0.78 0.72
C 1.15 -1.35 -1.52
H -1.83 1.03 3.10
O -0.02 -2.06 -1.13
C -1.87 -0.27 0.13
C -3.27 2.40 -0.40
H 2.42 -2.89 -0.77
H -0.37 3.39 0.75
Si -2.01 1.53 0.68

Rotational constants (GHz): 1.021, 0.340, 0.292